Calculated bond lengths and angles (isolated molecules, atoms numbered as in the SMILES, hydrogens last)

CC(=O)N[C@H](O)[C@@H](O)CC#N:

{"bond": "C1-C2", "length_angstrom": 1.505}
{"bond": "C2=O3", "length_angstrom": 1.226}
{"bond": "C2-N4", "length_angstrom": 1.355}
{"bond": "N4-C5", "length_angstrom": 1.458}
{"bond": "C5-O6", "length_angstrom": 1.397}
{"bond": "C5-C7", "length_angstrom": 1.541}
{"bond": "C7-O8", "length_angstrom": 1.406}
{"bond": "C7-C9", "length_angstrom": 1.527}
{"bond": "C9-C10", "length_angstrom": 1.461}
{"bond": "C10#N11", "length_angstrom": 1.156}

{"angle": "C1-C2-O3", "value_degrees": 120.8}
{"angle": "C1-C2-N4", "value_degrees": 115.7}
{"angle": "O3-C2-N4", "value_degrees": 123.5}
{"angle": "C2-N4-C5", "value_degrees": 126.2}
{"angle": "N4-C5-O6", "value_degrees": 112.6}
{"angle": "N4-C5-C7", "value_degrees": 113.1}
{"angle": "O6-C5-C7", "value_degrees": 109.7}
{"angle": "C5-C7-O8", "value_degrees": 110.7}
{"angle": "C5-C7-C9", "value_degrees": 110.4}
{"angle": "O8-C7-C9", "value_degrees": 105.5}
{"angle": "C7-C9-C10", "value_degrees": 111.7}
{"angle": "C9-C10-N11", "value_degrees": 177.4}

CC(=O)N[C@H](O)[C@@H](O)CCC#N:

{"bond": "C1-C2", "length_angstrom": 1.506}
{"bond": "C2=O3", "length_angstrom": 1.225}
{"bond": "C2-N4", "length_angstrom": 1.356}
{"bond": "N4-C5", "length_angstrom": 1.459}
{"bond": "C5-O6", "length_angstrom": 1.397}
{"bond": "C5-C7", "length_angstrom": 1.541}
{"bond": "C7-O8", "length_angstrom": 1.413}
{"bond": "C7-C9", "length_angstrom": 1.518}
{"bond": "C9-C10", "length_angstrom": 1.529}
{"bond": "C10-C11", "length_angstrom": 1.464}
{"bond": "C11#N12", "length_angstrom": 1.156}

{"angle": "C1-C2-O3", "value_degrees": 120.7}
{"angle": "C1-C2-N4", "value_degrees": 115.8}
{"angle": "O3-C2-N4", "value_degrees": 123.5}
{"angle": "C2-N4-C5", "value_degrees": 125.8}
{"angle": "N4-C5-O6", "value_degrees": 112.3}
{"angle": "N4-C5-C7", "value_degrees": 113.3}
{"angle": "O6-C5-C7", "value_degrees": 110.0}
{"angle": "C5-C7-O8", "value_degrees": 110.2}
{"angle": "C5-C7-C9", "value_degrees": 110.0}
{"angle": "O8-C7-C9", "value_degrees": 107.0}
{"angle": "C7-C9-C10", "value_degrees": 111.9}
{"angle": "C9-C10-C11", "value_degrees": 111.4}
{"angle": "C10-C11-N12", "value_degrees": 177.8}

CC(=O)N[C@H](O)[C@H](O)CCCl:

{"bond": "C1-C2", "length_angstrom": 1.504}
{"bond": "C2=O3", "length_angstrom": 1.223}
{"bond": "C2-N4", "length_angstrom": 1.361}
{"bond": "N4-C5", "length_angstrom": 1.443}
{"bond": "C5-O6", "length_angstrom": 1.411}
{"bond": "C5-C7", "length_angstrom": 1.518}
{"bond": "C7-O8", "length_angstrom": 1.421}
{"bond": "C7-C9", "length_angstrom": 1.515}
{"bond": "C9-C10", "length_angstrom": 1.514}
{"bond": "C10-Cl11", "length_angstrom": 1.786}

{"angle": "C1-C2-O3", "value_degrees": 122.3}
{"angle": "C1-C2-N4", "value_degrees": 116.6}
{"angle": "O3-C2-N4", "value_degrees": 121.1}
{"angle": "C2-N4-C5", "value_degrees": 118.5}
{"angle": "N4-C5-O6", "value_degrees": 111.9}
{"angle": "N4-C5-C7", "value_degrees": 109.9}
{"angle": "O6-C5-C7", "value_degrees": 106.1}
{"angle": "C5-C7-O8", "value_degrees": 109.5}
{"angle": "C5-C7-C9", "value_degrees": 113.1}
{"angle": "O8-C7-C9", "value_degrees": 107.9}
{"angle": "C7-C9-C10", "value_degrees": 110.9}
{"angle": "C9-C10-Cl11", "value_degrees": 110.6}